Calculated isomers (gas phase, 298.15 K):

**C11H9NO2 (±0.2 kcal/mol)**

| isomer | relative enthalpy (kcal/mol) |
| --- | --- |
| N#C[C@H](O)/C=C\C(=O)c1ccccc1 | 0.0 |
| N#C[C@H](O)/C=C/C(=O)c1ccccc1 | 0.5 |

**C8H15NO (±0.2 kcal/mol)**

| isomer | relative enthalpy (kcal/mol) |
| --- | --- |
| CCO[C@H]1C[C@H]2CC[C@H]2N1 | 0.0 |
| CCO[C@H]1C[C@@H]2CC[C@@H]2N1 | 1.8 |
| CCO[C@H]1C[C@@H]2CC[C@H]2N1 | 23.5 |
| CCO[C@H]1C[C@H]2CC[C@@H]2N1 | 24.7 |

**C9H13F3O2S (±0.7 kcal/mol)**

| isomer | relative enthalpy (kcal/mol) |
| --- | --- |
| C[C@H]1C[C@@H]2CSCO[C@]2(OC(F)(F)F)C1 | 0.0 |
| FC(F)(F)O[C@H]1CC[C@@H]2COCS[C@H]2C1 | 1.6 |
| O[C@]12CCCO[C@@]1(C(F)(F)F)CCCS2 | 4.3 |
| FC(F)(F)O[C@]12CCC[C@H]1COC[C@@H]2S | 5.6 |
| C=C[C@H](C[C@@H](C=C)S(C)(=O)=O)C(F)(F)F | 30.9 |
| C=C[C@@H](C[C@@H](C=C)OC(F)(F)F)[S@](C)=O | 44.8 |